Conformers, calculated (isolated molecules, atoms numbered as in the SMILES, hydrogens last, ±0.1 kcal/mol)

CC(C)[C@@]1(C(=O)O)O[C@@H](N)[C@@](Br)(/C=C\c2ccccn2)S1

conformer	shape	ΔE (kcal/mol)
1	C1-C2-C4-C5 -177°; C2-C4-C5-O6 129°; C4-C5-O7-H29 -176°; O8-C9-N10-H31 -83°; C9-C11-C13-C14 166°	0.00
2	C1-C2-C4-C5 -57°; C2-C4-C5-O6 -61°; C4-C5-O7-H29 7°; O8-C9-N10-H31 92°; C9-C11-C13-C14 99°; hydrogen bond O7-H···O8 1.93 Å; hydrogen bond N10-H···N20 2.13 Å	2.12
3	C1-C2-C4-C5 68°; C2-C4-C5-O6 -74°; C4-C5-O7-H29 11°; O8-C9-N10-H31 79°; C9-C11-C13-C14 -63°; hydrogen bond O7-H···O8 1.90 Å	2.15
4	C1-C2-C4-C5 -59°; C2-C4-C5-O6 -59°; C4-C5-O7-H29 179°; O8-C9-N10-H31 37°; C9-C11-C13-C14 165°	2.28
5	C1-C2-C4-C5 -171°; C2-C4-C5-O6 -74°; C4-C5-O7-H29 -179°; O8-C9-N10-H31 -63°; C9-C11-C13-C14 172°	3.07

CC(C)[C@@]1(C(=O)O)O[C@H](N)[C@@](Br)(/C=C/c2ccccn2)S1

conformer	shape	ΔE (kcal/mol)
1	C1-C2-C4-C5 -179°; C2-C4-C5-O6 -51°; C4-C5-O7-H29 3°; O8-C9-N10-H31 -57°; C9-C11-C13-C14 121°; hydrogen bond O7-H···O8 1.93 Å	0.00
2	C1-C2-C4-C5 -175°; C2-C4-C5-O6 124°; C4-C5-O7-H29 -178°; O8-C9-N10-H31 61°; C9-C11-C13-C14 -19°	1.74
3	C1-C2-C4-C5 -53°; C2-C4-C5-O6 115°; C4-C5-O7-H29 -179°; O8-C9-N10-H31 69°; C9-C11-C13-C14 123°	2.32
4	C1-C2-C4-C5 -169°; C2-C4-C5-O6 -85°; C4-C5-O7-H29 -177°; O8-C9-N10-H31 60°; C9-C11-C13-C14 -16°	2.69
5	C1-C2-C4-C5 73°; C2-C4-C5-O6 113°; C4-C5-O7-H29 -180°; O8-C9-N10-H31 -59°; C9-C11-C13-C14 -15°	2.83

CC(C)[C@@]1(C(=O)O)O[C@@]2(B(O)O)C[C@@H](N)SC[C@]12C=O

conformer	shape	ΔE (kcal/mol)
1	C1-C2-C4-C5 -61°; C2-C4-C5-O6 -91°; C4-C5-O7-H28 -179°; O8-C9-B10-O11 -164°; C9-B10-O11-H29 -176°; O8 on C9 equatorial; B10 on C9 axial; N15 on C14 equatorial; C19 on C18 axial; C4 on C18 equatorial; hydrogen bond O12-H···O8 2.12 Å	0.00
2	C1-C2-C4-C5 -66°; C2-C4-C5-O6 -98°; C4-C5-O7-H28 179°; O8-C9-B10-O11 23°; C9-B10-O11-H29 -11°; O8 on C9 equatorial; B10 on C9 axial; N15 on C14 equatorial; C19 on C18 axial; C4 on C18 equatorial; hydrogen bond O11-H···O8 2.14 Å	1.27
3	C1-C2-C4-C5 -55°; C2-C4-C5-O6 98°; C4-C5-O7-H28 177°; O8-C9-B10-O11 -160°; C9-B10-O11-H29 -176°; O8 on C9 equatorial; B10 on C9 axial; N15 on C14 equatorial; C19 on C18 axial; C4 on C18 equatorial; hydrogen bond O12-H···O8 2.16 Å	3.00

CC(C)[C@@]1(C(=O)O)O[C@@]2(B(O)O)C[C@H](N)SC[C@@]12C=O

conformer	shape	ΔE (kcal/mol)
1	C1-C2-C4-C5 65°; C2-C4-C5-O6 -63°; C4-C5-O7-H28 10°; O8-C9-B10-O11 162°; C9-B10-O11-H29 -6°; hydrogen bond O7-H···O8 1.95 Å; hydrogen bond O7-H···O12 2.27 Å; hydrogen bond O11-H···N15 1.76 Å	0.00
2	C1-C2-C4-C5 -55°; C2-C4-C5-O6 114°; C4-C5-O7-H28 -179°; O8-C9-B10-O11 173°; C9-B10-O11-H29 180°; hydrogen bond O12-H···O6 2.07 Å	3.49
3	C1-C2-C4-C5 -39°; C2-C4-C5-O6 120°; C4-C5-O7-H28 -178°; O8-C9-B10-O11 -8°; C9-B10-O11-H29 -5°; hydrogen bond O11-H···O6 2.16 Å; hydrogen bond O11-H···O8 2.24 Å; hydrogen bond N15-H···O12 2.10 Å	6.16
4	C1-C2-C4-C5 68°; C2-C4-C5-O6 110°; C4-C5-O7-H28 -1°; O8-C9-B10-O11 179°; C9-B10-O11-H29 -1°; hydrogen bond O12-H···O6 2.10 Å	12.77
5	C1-C2-C4-C5 -60°; C2-C4-C5-O6 -23°; C4-C5-O7-H28 176°; O8-C9-B10-O11 -102°; C9-B10-O11-H29 176°	12.83

CC(C)[C@]1(C(=O)Oc2ccc3nnccc3c2)CC[C@@H](CN)CC1

conformer	shape	ΔE (kcal/mol)
1	C1-C2-C4-C5 -43°; C2-C4-C5-O6 111°; C4-C5-O7-C8 179°; C5-O7-C8-C9 -60°; C19-C20-C21-N22 -61°; C2 on C4 axial; C5 on C4 equatorial; C21 on C20 axial	0.00
2	C1-C2-C4-C5 63°; C2-C4-C5-O6 5°; C4-C5-O7-C8 -177°; C5-O7-C8-C9 62°; C19-C20-C21-N22 -175°; C2 on C4 equatorial; C5 on C4 axial; C21 on C20 equatorial	1.36
3	C1-C2-C4-C5 -173°; C2-C4-C5-O6 -118°; C4-C5-O7-C8 -180°; C5-O7-C8-C9 96°; C19-C20-C21-N22 -59°	2.57
4	C1-C2-C4-C5 -49°; C2-C4-C5-O6 123°; C4-C5-O7-C8 -178°; C5-O7-C8-C9 63°; C19-C20-C21-N22 -169°	2.72
5	C1-C2-C4-C5 -172°; C2-C4-C5-O6 124°; C4-C5-O7-C8 178°; C5-O7-C8-C9 135°; C19-C20-C21-N22 -57°	2.92

CC(C)[C@@]1(C(=O)n2ncnn2)C[C@@H](O)N[C@@H](C#N)[C@H]1B(O)O

conformer	shape	ΔE (kcal/mol)
1	C1-C2-C4-C5 69°; C2-C4-C5-O6 -104°; C4-C5-N7-N8 -17°; C12-C13-O14-H34 57°; C16-C19-B20-O21 40°; C2 on C4 equatorial; C5 on C4 axial; O14 on C13 equatorial; C17 on C16 equatorial; B20 on C19 axial; hydrogen bond O21-H···N15 1.96 Å	0.00
2	C1-C2-C4-C5 -55°; C2-C4-C5-O6 102°; C4-C5-N7-N8 146°; C12-C13-O14-H34 -149°; C16-C19-B20-O21 32°; C2 on C4 equatorial; C5 on C4 axial; O14 on C13 equatorial; C17 on C16 equatorial; B20 on C19 axial; hydrogen bond O21-H···N15 1.94 Å	1.28
3	C1-C2-C4-C5 66°; C2-C4-C5-O6 99°; C4-C5-N7-N8 153°; C12-C13-O14-H34 59°; C16-C19-B20-O21 32°; C2 on C4 equatorial; C5 on C4 axial; O14 on C13 equatorial; C17 on C16 equatorial; B20 on C19 axial; hydrogen bond O21-H···N15 1.93 Å	3.17
4	C1-C2-C4-C5 -43°; C2-C4-C5-O6 104°; C4-C5-N7-N8 147°; C12-C13-O14-H34 -151°; C16-C19-B20-O21 124°; C2 on C4 equatorial; C5 on C4 axial; O14 on C13 equatorial; C17 on C16 equatorial; B20 on C19 axial	4.89